Proton affinities of C=CC=C(CC(C)=O)C(=O)c1ccncc1, calculated (gas phase, 298.15 K, from a machine-learned potential, ±3 kJ/mol)

ion formed,atom,proton affinity (kJ/mol)
C=CC=C(CC(C)=O)C(=O)c1cc[nH+]cc1,N,948
C=CC=C(CC(C)=O)C(=[OH+])c1ccncc1,O,900